# Geometry and vibrations, calculated (isolated molecules, Å, at the energy minimum)

## C=C/C=C\C=N/C=C, C7H9N

Harmonic vibrations (cm^-1): 24, 43, 120, 131, 227, 298, 350, 397, 420, 582, 648, 729, 749, 821, 917, 928, 935, 936, 941, 978, 987, 1025, 1063, 1159, 1200, 1267, 1326, 1338, 1397, 1428, 1446, 1479, 1598, 1635, 1662, 1678, 3136, 3141, 3149, 3153, 3164, 3191, 3210, 3247, 3264
Zero-point energy: 3.813 eV
Entropy at 298.15 K (vibrations below 60 cm^-1 counted as 60): 386.9 J/(mol K)
Rotational constants (GHz): 11.902, 0.720, 0.679

17
C=C/C=C\C=N/C=C
H -0.548 0.735 1.306
H 1.517 0.961 -1.847
C -1.177 -2.391 0.500
C 1.654 3.355 -0.774
H -1.881 -4.374 0.522
H 0.391 -0.972 -1.128
N -1.155 -1.168 1.175
C 0.986 2.313 -0.262
H -0.659 -2.511 -0.445
H -2.369 -3.304 1.965
H 1.674 4.311 -0.274
C -0.494 -0.167 0.704
H 0.455 2.437 0.671
C 0.953 1.021 -0.922
C 0.305 -0.091 -0.510
C -1.849 -3.420 1.026
H 2.197 3.265 -1.705

## C=C/C=C\C=N\C=C, C7H9N

Harmonic vibrations (cm^-1): 67, 102, 125, 175, 216, 230, 344, 405, 452, 529, 657, 690, 727, 834, 921, 926, 934, 961, 970, 987, 1003, 1028, 1082, 1176, 1217, 1262, 1318, 1327, 1367, 1405, 1438, 1477, 1606, 1635, 1671, 1688, 3047, 3090, 3149, 3157, 3166, 3183, 3194, 3247, 3266
Zero-point energy: 3.809 eV
Entropy at 298.15 K (vibrations below 60 cm^-1 counted as 60): 382.5 J/(mol K)
Rotational constants (GHz): 9.234, 0.706, 0.656

17
C=C/C=C\C=N\C=C
C 0.882 2.219 0.491
H 2.087 3.664 1.457
N -0.825 -1.634 -0.538
C -0.398 -2.794 0.110
H -0.518 2.785 -1.043
H -1.413 0.631 -1.560
C -0.919 -3.984 -0.201
C -0.268 -0.534 -0.177
H 1.297 1.402 1.065
C -0.650 0.715 -0.798
H 0.933 4.304 0.162
C -0.138 1.928 -0.499
H 0.500 -0.526 0.601
H 0.371 -2.699 0.876
C 1.327 3.463 0.717
H -0.587 -4.881 0.299
H -1.681 -4.059 -0.962